Reaction enthalpies from bond strengths (calculated, gas phase, 298.15 K, bond dissociation enthalpies in kcal/mol, machine-learned potential, ±0.6 kcal/mol)

CC(=O)NCNC(=O)C(N)C#N + C -> CNC(=O)C(N)C#N + CNC(C)=O: ΔH 9.7 kcal/mol
  broken: N-C in CC(=O)NCNC(=O)C(N)C#N 96.5, C-H in C 104.7
  formed: N-C in CNC(=O)C(N)C#N 97.8, C-H in CNC(C)=O 93.7

CC(=O)NCNC(=O)C(N)C(C)=O + CCl -> C + CC(=O)NC(Cl)NC(=O)C(N)C(C)=O: ΔH -1.0 kcal/mol
  broken: H-C in CC(=O)NCNC(=O)C(N)C(C)=O 90.1, C-Cl in CCl 83.6
  formed: H-C in C 104.7, C-Cl in CC(=O)NC(Cl)NC(=O)C(N)C(C)=O 70.0